**Proton affinities (calculated, gas phase, 298.15 K, machine-learned potential, ±3 kJ/mol)**

CC(C)(C)CS(=O)(=O)c1cccc(CN)c1C(=O)[N+](=O)[O-]

ion formed: atom; proton affinity (kJ/mol)
CC(C)(C)CS(=O)(=O)c1cccc(C[NH3+])c1C(=O)[N+](=O)[O-]: N; 905
CC(C)(C)CS(=O)(=[OH+])c1cccc(CN)c1C(=O)[N+](=O)[O-]: O; 835

CC(C)(C)N(C(=O)Nc1nc2ccccc2s1)c1ccncn1

CC(C)(C)N(C(=O)Nc1[nH+]c2ccccc2s1)c1ccncn1: N; 982
CC(C)(C)N(C(=O)Nc1nc2ccccc2s1)c1cc[nH+]cn1: N; 953
CC(C)(C)N(C(=[OH+])Nc1nc2ccccc2s1)c1ccncn1: O; 950
CC(C)(C)N(C(=O)Nc1nc2ccccc2s1)c1ccnc[nH+]1: N; 928